Electron affinities of radicals, calculated (gas phase, 298.15 K, from a machine-learned potential, ±0.5 kcal/mol)

radical: anion; electron affinity (kcal/mol)
CSCCCC[S]: CSCCCC[S-]; 51.5
FC(F)(F)CCCC[S]: FC(F)(F)CCCC[S-]; 52.7
[NH]C(=O)CCCCBr: [NH-]C(=O)CCCCBr; 71.7
NC(=O)[CH]CCCBr: NC(=O)[CH-]CCCBr; 39.7